# Geometry, computed (gas phase, Å, at the energy minimum)

## CC(=O)Oc1cccnc1Br, C7H6BrNO2

Rotational constants (GHz): 0.986, 0.813, 0.490

17
CC(=O)Oc1cccnc1Br C7H6BrNO2
C -0.7119 -2.0502 -2.1295
H 0.0084 1.2461 -1.8926
C 0.7861 1.9241 2.4839
Br -0.9634 -1.8601 1.8643
H -0.2772 -0.5679 -3.6188
C -0.2391 0.2310 -1.6182
C -0.3977 -0.7729 -2.5658
O 1.8222 0.2693 1.0667
H 0.4120 2.8767 2.1170
N -0.8752 -2.3640 -0.8388
C 0.8790 0.9407 1.3633
H 1.7630 2.0446 2.9373
O -0.3133 0.8908 0.6804
H -0.8418 -2.8624 -2.8310
C -0.7236 -1.4050 0.0478
C -0.4044 -0.0885 -0.2851
H 0.0769 1.5477 3.2191

## CS(=O)(=O)CO[C@H]1CNCC[C@H]1CO, C8H17NO4S

Rotational constants (GHz): 0.995, 0.431, 0.373

31
CS(=O)(=O)CO[C@H]1CNCC[C@H]1CO C8H17NO4S
C -2.2339 0.2870 0.4138
O -0.7882 1.9362 -1.4589
H 3.4520 -0.1859 -1.1294
H 0.3435 1.1869 0.8034
H 4.1127 -0.0339 0.5367
O 2.0761 2.2499 -1.1650
H -2.2467 -1.0635 -1.2281
H -0.9454 -1.7620 2.6717
C -0.4405 -1.9825 0.7162
H 1.4907 -0.0006 1.4753
O 0.9241 -0.3407 -0.5098
C 3.8022 0.4950 -0.3598
C 1.1691 0.5146 0.5695
H -0.1082 -1.7725 -1.3745
H -2.3396 0.9894 -2.3256
N -0.9459 -1.1984 1.8331
C -2.2948 -0.7148 1.5538
H -2.6909 -0.2443 2.4524
H 4.6090 1.1213 -0.7329
H -2.9697 -1.5420 1.2809
H 0.1695 1.9192 -1.5712
C -1.5574 -0.3125 -0.8204
S 2.4902 1.5984 0.0494
H -3.2436 0.6022 0.1423
C -0.2821 -1.1138 -0.5222
H -1.7047 1.1809 0.7377
O 2.8692 2.3791 1.1887
H -1.1160 -2.8116 0.4521
C -1.3593 0.7306 -1.9216
H -0.7686 0.3005 -2.7353
H 0.5272 -2.4123 0.9778

## CS(=O)(=O)CO[C@H]1CNCC[C@@H]1CO, C8H17NO4S

Rotational constants (GHz): 1.129, 0.383, 0.328

31
CS(=O)(=O)CO[C@H]1CNCC[C@@H]1CO C8H17NO4S
O -3.3636 0.7745 -2.6050
H -1.4675 -1.9936 1.2089
H 2.6666 1.4950 -0.0683
C -1.6443 -0.7619 -1.3774
H 1.0451 1.0588 2.4323
C 1.3112 -0.0210 0.5981
O -1.6079 1.8634 -1.2258
N -0.1336 -1.4735 2.7203
H -2.3857 -0.8601 -0.5801
H 0.1920 -2.5207 0.9577
C -0.4243 -1.6905 1.3129
C 1.6166 1.2360 -0.2115
H 0.0981 0.7058 -3.1673
C -0.1273 -0.4769 0.4366
O 0.8610 2.3556 0.2027
H -1.0164 1.8657 -3.9495
H -1.2191 0.1128 -4.2360
H 0.0069 2.3210 -0.2420
H 1.9506 -0.8266 0.2161
H 2.6694 0.4310 2.2046
O -0.3264 -0.8275 -0.9483
C 1.6102 0.1923 2.0819
H -0.7971 0.3492 0.6966
C 1.2453 -1.0328 2.9109
H 1.4007 -0.8410 3.9718
H 1.4679 1.0368 -1.2757
H -1.8290 -1.5202 -2.1379
H 1.8926 -1.8703 2.6361
C -0.9159 0.8717 -3.5206
H -0.7662 -0.7779 3.0971
S -2.0102 0.8249 -2.1392

## C=C[C@H](F)OC/C=C/c1ccco1, C10H11FO2

Rotational constants (GHz): 1.576, 0.326, 0.307

24
C=C[C@H](F)OC/C=C/c1ccco1 C10H11FO2
C 0.0884 1.6708 -1.8670
C -1.8816 0.7657 -0.9527
H 2.5570 2.3700 -1.0271
C 0.4733 -2.1321 3.3296
H 0.6506 -1.7631 4.3224
H 0.2558 -3.9101 0.5956
H -2.8754 1.1367 -0.7116
O -0.1060 -1.2567 2.4669
C -0.2451 -1.9061 1.2760
C -1.2700 0.0758 0.2205
C 0.7076 -3.3216 2.7237
H 0.2914 3.7153 -2.6141
C -0.8354 -1.1898 0.1713
H -0.9187 -1.7532 -0.7509
C 0.8196 2.9514 -2.0593
H 1.1554 -4.1887 3.1744
O -1.1477 1.9396 -1.3268
F -0.0870 1.0561 -3.1099
C 2.0449 3.1451 -1.5815
H 2.5663 4.0789 -1.7287
C 0.2392 -3.1762 1.3818
H -1.9592 0.0904 -1.8060
H -1.1767 0.6456 1.1371
H 0.6531 0.9562 -1.2638

## C=C[C@H](F)OC/C=C\c1ccco1, C10H11FO2

Rotational constants (GHz): 2.269, 0.297, 0.275

24
C=C[C@H](F)OC/C=C\c1ccco1 C10H11FO2
H 1.3702 4.1815 -2.3415
H -0.2380 0.5043 0.9754
C -3.0451 -2.0067 0.4203
C 0.9521 2.5087 -0.2610
H -0.2035 0.2763 -0.7741
H 2.9854 4.8681 -1.7660
O 1.4362 1.2558 0.0175
C -1.6025 -3.6782 0.6786
H 0.2389 2.4898 -1.0914
H -1.1643 -4.6489 0.8287
C -0.9146 -2.5128 0.5051
H 2.8679 3.4334 0.2393
O -1.7942 -1.4792 0.3442
C 0.4117 0.2690 0.1317
C 0.5008 -2.2387 0.4754
C 1.0944 -1.0480 0.3155
C 2.0935 3.4280 -0.5164
H 2.1751 -1.0027 0.3165
C 2.1548 4.1996 -1.5970
C -2.9897 -3.3454 0.6238
H -3.8299 -4.0086 0.7229
F 0.2318 2.9778 0.8388
H -3.8548 -1.3094 0.3124
H 1.1238 -3.1137 0.6013

## ClCSSC[C@H]1CO1, C4H7ClOS2

Rotational constants (GHz): 1.542, 0.834, 0.665

15
ClCSSC[C@H]1CO1 C4H7ClOS2
H 0.2257 -0.3983 1.8409
O -1.2002 -1.9464 1.5175
Cl 0.1657 2.6701 0.6743
S 1.5506 0.6246 -1.0440
C 1.2006 2.3575 -0.7498
S -0.1621 -0.0315 -1.9185
H 0.8996 -2.1110 1.8217
H 0.6999 2.7862 -1.6108
H -2.1274 -0.8753 -0.9984
C -1.1996 -0.5534 -0.5209
H 2.1537 2.8480 -0.5718
C 0.1328 -1.4205 1.4967
H -1.4138 0.2936 0.1258
H -0.3360 -2.5643 -0.3181
C -0.5894 -1.6793 0.2551